Reaction energies (computed, gas phase, 298.15 K, machine-learned potential, ±0.03 eV)

{"reaction": "CSc1oc(C(F)(F)F)cc1Cl + ClCl ⇌ FC(F)(F)c1cc(Cl)c(SCCl)o1 + Cl", "heat_of_reaction_ev": -1.129, "delta_g_ev": -1.080}
{"reaction": "CSc1oc(C(F)(F)F)cc1Cl + ClCl ⇌ CSc1oc(C(F)(F)F)c(Cl)c1Cl + Cl", "heat_of_reaction_ev": -1.004, "delta_g_ev": -0.980}
{"reaction": "CSc1oc(C=O)cc1OC(C)=O + NO ⇌ CSc1oc(C=NO)cc1OC(C)=O + O", "heat_of_reaction_ev": -0.676, "delta_g_ev": -0.581}
{"reaction": "CSc1oc(C=O)cc1OC(C)=O + CN ⇌ CN=Cc1cc(OC(C)=O)c(SC)o1 + O", "heat_of_reaction_ev": -0.335, "delta_g_ev": -0.258}
{"reaction": "CSc1oc(Cc2ccccc2)cc1NC(C)=O + O ⇌ CC(=O)O + CSc1oc(Cc2ccccc2)cc1N", "heat_of_reaction_ev": 0.128, "delta_g_ev": 0.053}
{"reaction": "CSc1oc(Cc2ccccc2)cc1NC(C)=O + ClCl ⇌ CSc1oc(Cc2ccccc2)c(Cl)c1NC(C)=O + Cl", "heat_of_reaction_ev": -1.061, "delta_g_ev": -1.025}
{"reaction": "CSc1oc(N)cc1C1CC1 + OO ⇌ CS(=O)c1oc(N)cc1C1CC1 + O", "heat_of_reaction_ev": -2.098, "delta_g_ev": -2.032}
{"reaction": "CSc1oc(N)cc1C1CC1 + ClCl ⇌ CSc1oc(N)c(Cl)c1C1CC1 + Cl", "heat_of_reaction_ev": -1.203, "delta_g_ev": -1.194}
{"reaction": "Cc1cc(-c2ccccc2)oc1C1CC1 + [H][H] ⇌ CCCc1oc(-c2ccccc2)cc1C", "heat_of_reaction_ev": -1.602, "delta_g_ev": -1.266}
{"reaction": "Cc1cc(-c2ccccc2)oc1C1CC1 + ClCl ⇌ ClCc1cc(-c2ccccc2)oc1C1CC1 + Cl", "heat_of_reaction_ev": -1.220, "delta_g_ev": -1.183}
{"reaction": "Cc1cc(C#N)c(C#N)o1 + C ⇌ C#N + Cc1cc(C)c(C#N)o1", "heat_of_reaction_ev": 0.152, "delta_g_ev": 0.124}
{"reaction": "Cc1cc(C#N)c(C#N)o1 + O ⇌ Cc1cc(C(N)=O)c(C#N)o1", "heat_of_reaction_ev": -0.940, "delta_g_ev": -0.451}
{"reaction": "Cc1cc(C(=O)O)c(Cl)o1 + O[N+](=O)[O-] ⇌ Cc1oc(Cl)c(C(=O)O)c1[N+](=O)[O-] + O", "heat_of_reaction_ev": -0.926, "delta_g_ev": -0.837}
{"reaction": "Cc1cc(C(F)(F)F)c(C)o1 + O[N+](=O)[O-] ⇌ Cc1oc(C)c(C(F)(F)F)c1[N+](=O)[O-] + O", "heat_of_reaction_ev": -1.029, "delta_g_ev": -0.967}
{"reaction": "Cc1cc(C(F)(F)F)c(C)o1 + ClCl ⇌ Cc1oc(C)c(C(F)(F)F)c1Cl + Cl", "heat_of_reaction_ev": -1.091, "delta_g_ev": -1.085}
{"reaction": "Cc1cc(Cc2ccccc2)c(C)o1 + ClCl ⇌ Cc1oc(C)c(Cc2ccccc2)c1Cl + Cl", "heat_of_reaction_ev": -1.224, "delta_g_ev": -1.202}
{"reaction": "Cc1cc(Cc2ccccc2)c(C)o1 + ClCl ⇌ Cc1cc(Cc2ccccc2)c(CCl)o1 + Cl", "heat_of_reaction_ev": -1.179, "delta_g_ev": -1.143}
{"reaction": "Cc1cc(O)c(S(C)(=O)=O)o1 + O[N+](=O)[O-] ⇌ Cc1oc(S(C)(=O)=O)c(O)c1[N+](=O)[O-] + O", "heat_of_reaction_ev": -0.981, "delta_g_ev": -0.917}
{"reaction": "Cc1cc(O)c(S(C)(=O)=O)o1 + ClCl ⇌ CS(=O)(=O)c1oc(CCl)cc1O + Cl", "heat_of_reaction_ev": -1.064, "delta_g_ev": -1.033}